Heats of reaction (calculated, gas phase, 298.15 K, machine-learned potential, ±0.6 kcal/mol)

reaction: heat of reaction (kcal/mol)
SC=Cc1ccccc1 + C ⇌ C=CS + Cc1ccccc1: 6.8
SC=Cc1ccccc1 + O ⇌ OC(CS)c1ccccc1: -8.7
SC=Cc1ccccc1 + O[N+](=O)[O-] ⇌ O=[N+]([O-])c1ccccc1C=CS + O: -27.1
SC=Cc1ccccc1 + Br ⇌ SC(Br)Cc1ccccc1: -12.5
SC=Cc1ccccc1 + O ⇌ OC(S)Cc1ccccc1: -9.3
SC=Cc1ccccc1 + O[N+](=O)[O-] ⇌ O=[N+]([O-])c1cccc(C=CS)c1 + O: -30.5
SC=Cc1ccccc1 + Cl ⇌ SCC(Cl)c1ccccc1: -12.4
SC=Cc1ccccc1 + Br ⇌ SCC(Br)c1ccccc1: -14.8
[N-]=[N+]=NC(=O)C=CBr + BrBr ⇌ [N-]=[N+]=NC(=O)C(Br)C(Br)Br: -19.7
[N-]=[N+]=NC(=O)C=CBr + Cl ⇌ [N-]=[N+]=NC(=O)C(Cl)CBr: -11.8
[N-]=[N+]=NC(=O)C=CBr + [H][H] ⇌ NC(=O)C=CBr + N#N: -83.2
[N-]=[N+]=NC(=O)C=CBr + O ⇌ [N-]=[N+]=NC(=O)C(O)CBr: -11.3
[N-]=[N+]=NC(=O)C=CBr + C#C ⇌ O=C(C=CBr)n1ccnn1: -59.7
[N-]=[N+]=NC(=O)C=CBr ⇌ O=C=NC=CBr + N#N: -55.0
[N-]=[N+]=NC(=O)C=CBr + Cl ⇌ [N-]=[N+]=NC(=O)C=CCl + Br: 0.9
[N-]=[N+]=NC(=O)C=CBr + C=CC=C ⇌ [N-]=[N+]=NC(=O)C1CC=CCC1Br: -42.3
[N-]=[N+]=NC(=O)C=CCN + O ⇌ [N-]=[N+]=NC(=O)CC(O)CN: -11.5
[N-]=[N+]=NC(=O)C=CCN + Cl ⇌ [N-]=[N+]=NC(=O)C(Cl)CCN: -10.6
[N-]=[N+]=NC(=O)C=CCN + ClCl ⇌ [N-]=[N+]=NC(=O)C=CC(N)Cl + Cl: -33.4
[N-]=[N+]=NC(=O)C=CCN + Br ⇌ [N-]=[N+]=NC(=O)CC(Br)CN: -16.7
[N-]=[N+]=NC(=O)C=CCN + C ⇌ CC=CC(=O)N=[N+]=[N-] + CN: 3.9
[N-]=[N+]=NC(=O)C=CCN + [H][H] ⇌ [N-]=[N+]=NC(=O)CCCN: -27.9
[N-]=[N+]=NC(=O)C=CCN + C ⇌ CC=CCN + [N-]=[N+]=NC=O: 11.6
[N-]=[N+]=NC(=O)C=CCN + [H][H] ⇌ NCC=CC(N)=O + N#N: -82.4